## Calculated bond dissociation enthalpies of COC1CCSc2ccc(NO)cc21 (gas phase, 298.15 K, machine-learned potential, ±2 kJ/mol)

bond	radicals formed	bond dissociation enthalpy (kJ/mol)
N-O	COC1CCSc2ccc([NH])cc21 + hydroxyl radical ([OH])	195
O-H	COC1CCSc2ccc(N[O])cc21 + hydrogen atom ([H])	295
N-H	COC1CCSc2ccc([N]O)cc21 + hydrogen atom ([H])	301
C-O	methoxy radical (C[O]) + ONc1ccc2c(c1)[CH]CCS2	301
C-O	methyl radical ([CH3]) + [O]C1CCSc2ccc(NO)cc21	350
C-H	CO[C]1CCSc2ccc(NO)cc21 + hydrogen atom ([H])	351
C-N	COC1CCSc2cc[c]cc21 + [NH]O	353
C-H	COC1C[CH]Sc2ccc(NO)cc21 + hydrogen atom ([H])	385
C-H	[CH2]OC1CCSc2ccc(NO)cc21 + hydrogen atom ([H])	405
C-H	COC1[CH]CSc2ccc(NO)cc21 + hydrogen atom ([H])	417
C-H	COC1CCSc2ccc(NO)[c]c21 + hydrogen atom ([H])	472
C-H	COC1CCSc2[c]cc(NO)cc21 + hydrogen atom ([H])	474
C-H	COC1CCSc2c[c]c(NO)cc21 + hydrogen atom ([H])	474